Enthalpies of homolysis, computed (isolated molecules, 298.15 K, ±0.02 eV)

CC(C)(C)CC#CCBr

bond: radicals formed; enthalpy of homolysis (eV)
- C-C: [CH2]C(C)(C)C + [C]#CCBr; 5.546
- C-C: [C]#CCC(C)(C)C + [CH2]Br; 5.299
- C-H: [CH2]C(C)(C)CC#CCBr + hydrogen atom ([H]); 4.454
- C-H: CC(C)(C)[CH]C#CCBr + hydrogen atom ([H]); 3.872
- C-C: methyl radical ([CH3]) + C[C](C)CC#CCBr; 3.858
- C-H: CC(C)(C)CC#C[CH]Br + hydrogen atom ([H]); 3.817
- C-C: tert-butyl radical (C[C](C)C) + [CH2]C#CCBr; 3.333
- C-Br: [CH2]C#CCC(C)(C)C + bromine atom ([Br]); 2.485

Fc1cc(C2CC2)on1

- C-F: fluorine atom ([F]) + [c]1cc(C2CC2)on1; 5.487
- C-H: Fc1[c]c(C2CC2)on1 + hydrogen atom ([H]); 5.311
- C-C: Fc1c[c]on1 + [CH]1CC1; 5.276
- C-H: Fc1cc(C2[CH]C2)on1 + hydrogen atom ([H]); 4.724
- C-H: Fc1cc([C]2CC2)on1 + hydrogen atom ([H]); 4.273

CN(C)c1cc(F)ccc1P(C)C

- C-F: CN(C)c1c[c]ccc1P(C)C + fluorine atom ([F]); 5.477
- C-H: CN(C)c1cc(F)[c]cc1P(C)C + hydrogen atom ([H]); 4.995
- C-H: CN(C)c1[c]c(F)ccc1P(C)C + hydrogen atom ([H]); 4.963
- C-H: CN(C)c1cc(F)c[c]c1P(C)C + hydrogen atom ([H]); 4.810
- C-H: [CH2]P(C)c1ccc(F)cc1N(C)C + hydrogen atom ([H]); 4.203
- C-N: C[N]C + CP(C)c1[c]cc(F)cc1; 4.016
- C-H: [CH2]N(C)c1cc(F)ccc1P(C)C + hydrogen atom ([H]); 4.008
- C-P: CN(C)c1[c]ccc(F)c1 + C[P]C; 3.614
- C-P: C[P]c1ccc(F)cc1N(C)C + methyl radical ([CH3]); 3.064
- C-N: methyl radical ([CH3]) + C[N]c1cc(F)ccc1P(C)C; 2.956